Electron affinities of radicals (calculated, gas phase, 298.15 K, from a machine-learned potential, ±0.6 kcal/mol)

radical: anion | electron affinity (kcal/mol)
C=CC1CN(C(C)C)C2OCCCC12[O]: C=CC1CN(C(C)C)C2OCCCC12[O-] | 55.8